Geometry of O=C(CO)OCS, C3H6O3S, computed (gas phase, Å, at the energy minimum)

13
O=C(CO)OCS C3H6O3S
O 0.8293 0.3311 -0.9417
S 1.7742 -1.6429 1.4850
C -1.1161 1.4836 -0.1673
H 0.1210 2.2447 -1.4085
O -0.5698 -0.7213 0.4739
H 0.6005 -2.0729 -0.5612
O -0.7195 2.5174 -1.0229
C 0.3146 -1.8500 0.4612
H -0.2607 -2.6637 0.8870
H -1.1257 1.8131 0.8748
H -2.1222 1.1420 -0.4156
H 2.4468 -0.8958 0.6037
C -0.1723 0.3147 -0.2684

Rotational constants (GHz): 5.781, 1.060, 0.994